# Electron affinities of radicals, calculated (gas phase, 298.15 K, ±1.8 kJ/mol)

radical: anion; electron affinity (kJ/mol)
- ClC1C[N]COC1: ClC1C[N-]COC1; 167